Computed effects of one substituent (gas phase, 298.15 K, from a machine-learned potential, ±3 kJ/mol)

Deprotonation enthalpy

substituent: molecule | product | deprotonation enthalpy (kJ/mol)
- methylsulfonyl: CS(=O)(=O)c1cccc(C(=O)C[N+](=O)[O-])c1 | CS(=O)(=O)c1cccc(C(=O)[CH-][N+](=O)[O-])c1 | 1348
- carbamoyl: NC(=O)c1cccc(C(=O)C[N+](=O)[O-])c1 | NC(=O)c1cccc(C(=O)[CH-][N+](=O)[O-])c1 | 1360
- isopropyl: CC(C)c1cccc(C(=O)C[N+](=O)[O-])c1 | CC(C)c1cccc(C(=O)[CH-][N+](=O)[O-])c1 | 1391
- ethyl: CCc1cccc(C(=O)C[N+](=O)[O-])c1 | CCc1cccc(C(=O)[CH-][N+](=O)[O-])c1 | 1391
- acetamido: CC(=O)Nc1cccc(C(=O)C[N+](=O)[O-])c1 | CC(=O)Nc1cccc(C(=O)[CH-][N+](=O)[O-])c1 | 1375
- methoxy: COc1cccc(C(=O)C[N+](=O)[O-])c1 | COc1cccc(C(=O)[CH-][N+](=O)[O-])c1 | 1390
- bromo: O=C(C[N+](=O)[O-])c1cccc(Br)c1 | O=C([CH-][N+](=O)[O-])c1cccc(Br)c1 | 1371
- amino: Nc1cccc(C(=O)C[N+](=O)[O-])c1 | Nc1cccc(C(=O)[CH-][N+](=O)[O-])c1 | 1397
- methyl: Cc1cccc(C(=O)C[N+](=O)[O-])c1 | Cc1cccc(C(=O)[CH-][N+](=O)[O-])c1 | 1393
- methoxycarbonyl: COC(=O)c1cccc(C(=O)C[N+](=O)[O-])c1 | COC(=O)c1cccc(C(=O)[CH-][N+](=O)[O-])c1 | 1377
- mercapto: O=C(C[N+](=O)[O-])c1cccc(S)c1 | O=C([CH-][N+](=O)[O-])c1cccc(S)c1 | 1378
- tert-butyl: CC(C)(C)c1cccc(C(=O)C[N+](=O)[O-])c1 | CC(C)(C)c1cccc(C(=O)[CH-][N+](=O)[O-])c1 | 1390

Loss of hydrogen from the alcohol

substituent: molecule | product | reaction enthalpy (kJ/mol)
- cyclopropyl: O=S(=O)(O)OCC(O)CC1CC1 | O=C(COS(=O)(=O)O)CC1CC1 + [H][H] | 69
- fluoro: O=S(=O)(O)OCC(O)CF | O=C(CF)COS(=O)(=O)O + [H][H] | 83
- cyano: N#CCC(O)COS(=O)(=O)O | N#CCC(=O)COS(=O)(=O)O + [H][H] | 90
- H: CC(O)COS(=O)(=O)O | CC(=O)COS(=O)(=O)O + [H][H] | 71
- trifluoromethyl: O=S(=O)(O)OCC(O)CC(F)(F)F | O=C(COS(=O)(=O)O)CC(F)(F)F + [H][H] | 81
- chloro: O=S(=O)(O)OCC(O)CCl | O=C(CCl)COS(=O)(=O)O + [H][H] | 86
- vinyl: C=CCC(O)COS(=O)(=O)O | C=CCC(=O)COS(=O)(=O)O + [H][H] | 75

Proton affinity

substituent: molecule | product | proton affinity (kJ/mol)
- difluoromethyl: CP(C)NC(C(=O)O)C(F)F | CP(C)[NH2+]C(C(=O)O)C(F)F | 902
- cyano: CP(C)NC(C#N)C(=O)O | CP(C)[NH2+]C(C#N)C(=O)O | 872
- benzyl: CP(C)NC(Cc1ccccc1)C(=O)O | CP(C)[NH2+]C(Cc1ccccc1)C(=O)O | 952
- 2-thienyl: CP(C)NC(C(=O)O)c1cccs1 | CP(C)[NH2+]C(C(=O)O)c1cccs1 | 935
- H: CP(C)NCC(=O)O | CP(C)[NH2+]CC(=O)O | 919
- trifluoromethyl: CP(C)NC(C(=O)O)C(F)(F)F | CP(C)[NH2+]C(C(=O)O)C(F)(F)F | 885
- carbamoyl: CP(C)NC(C(N)=O)C(=O)O | CP(C)[NH2+]C(C(N)=O)C(=O)O | 925
- phenyl: CP(C)NC(C(=O)O)c1ccccc1 | CP(C)[NH2+]C(C(=O)O)c1ccccc1 | 940
- 4-nitrophenyl: CP(C)NC(C(=O)O)c1ccc([N+](=O)[O-])cc1 | CP(C)[NH2+]C(C(=O)O)c1ccc([N+](=O)[O-])cc1 | 909